Electron affinities of radicals (computed, gas phase, 298.15 K, ±0.5 kcal/mol)

radical: anion; electron affinity (kcal/mol)
- [CH2]C(=O)Oc1cnc(Cl)nc1: [CH2-]C(=O)Oc1cnc(Cl)nc1; 62.8